**Vibrations (calculated, isolated molecules, harmonic)**

CC(=O)c1cc(C)cc(N)c1, C9H11NO

Vibrational wavenumbers, cm⁻¹: 17, 47, 133, 168, 175, 210, 230, 274, 298, 351, 400, 460, 498, 527, 551, 562, 606, 624, 655, 700, 857, 888, 891, 906, 965, 1001, 1013, 1040, 1046, 1063, 1106, 1133, 1200, 1252, 1307, 1350, 1366, 1395, 1420, 1470, 1479, 1487, 1497, 1508, 1522, 1647, 1653, 1669, 1742, 3040, 3049, 3107, 3120, 3128, 3159, 3167, 3192, 3194, 3569, 3673
Zero-point energy: 477.0 kJ/mol
Entropy at 298.15 K (vibrations below 60 cm^-1 counted as 60): 431.8 J/(mol K)
Rotational constants (GHz): 1.540, 0.870, 0.560

CC(C)/C=C/[C@@H](C=O)c1ccc(F)cc1, C13H15FO

Vibrational wavenumbers, cm⁻¹: 22, 25, 53, 65, 80, 100, 141, 208, 228, 242, 244, 270, 317, 349, 378, 393, 423, 427, 462, 484, 510, 541, 602, 646, 719, 778, 834, 844, 849, 858, 872, 932, 960, 967, 975, 984, 1002, 1015, 1036, 1076, 1104, 1123, 1136, 1177, 1182, 1205, 1213, 1238, 1266, 1269, 1305, 1321, 1330, 1334, 1346, 1396, 1402, 1413, 1420, 1443, 1494, 1497, 1509, 1516, 1551, 1641, 1658, 1720, 1777, 2919, 3030, 3031, 3034, 3068, 3103, 3108, 3116, 3118, 3120, 3129, 3183, 3196, 3216, 3217
Zero-point energy: 648.9 kJ/mol
Entropy at 298.15 K (vibrations below 60 cm^-1 counted as 60): 521.0 J/(mol K)
Rotational constants (GHz): 0.962, 0.277, 0.221

CC(C)/C=C\[C@@H](C=O)c1ccc(F)cc1, C13H15FO

Vibrational wavenumbers, cm⁻¹: 32, 37, 53, 61, 92, 119, 151, 192, 222, 229, 254, 262, 324, 356, 381, 408, 421, 432, 462, 540, 562, 621, 648, 718, 721, 740, 794, 831, 833, 849, 851, 929, 932, 955, 957, 976, 978, 1006, 1016, 1035, 1095, 1112, 1138, 1164, 1179, 1200, 1208, 1241, 1268, 1271, 1294, 1321, 1338, 1342, 1346, 1399, 1411, 1418, 1437, 1450, 1493, 1496, 1508, 1516, 1549, 1643, 1656, 1701, 1780, 2931, 3023, 3027, 3030, 3045, 3101, 3107, 3115, 3116, 3131, 3177, 3185, 3186, 3216, 3216
Zero-point energy: 649.3 kJ/mol
Entropy at 298.15 K (vibrations below 60 cm^-1 counted as 60): 515.2 J/(mol K)
Rotational constants (GHz): 0.703, 0.443, 0.313

O=Cn1nc(Br)c2c1[C@@H]1CC[C@@]1(C(=O)O)C2, C10H9BrN2O3

Vibrational wavenumbers, cm⁻¹: 51, 56, 65, 107, 118, 137, 204, 228, 265, 283, 294, 313, 325, 358, 386, 506, 542, 556, 577, 605, 620, 645, 674, 714, 733, 778, 788, 838, 868, 882, 938, 974, 1026, 1038, 1056, 1091, 1103, 1108, 1151, 1158, 1175, 1187, 1227, 1246, 1250, 1268, 1283, 1315, 1370, 1372, 1394, 1410, 1427, 1491, 1496, 1508, 1530, 1551, 1794, 1806, 2988, 3046, 3069, 3081, 3112, 3133, 3147, 3182, 3768
Zero-point energy: 483.2 kJ/mol
Entropy at 298.15 K (vibrations below 60 cm^-1 counted as 60): 495.8 J/(mol K)
Rotational constants (GHz): 0.600, 0.308, 0.233